# Calculated conformers (isolated molecules, atoms numbered as in the SMILES, hydrogens last, from a machine-learned potential, ±0.004 eV)

## O=C[C@]1(NC(=O)NC2(C(=O)O)CCCCC2)CSC[C@@]1(F)B(O)O

conformer: shape | ΔE (eV)
1: O1-C2-C3-N4 -15°; C2-C3-N4-C5 -65°; C3-N4-C5-O6 -18°; N4-C5-N7-C8 -173°; C5-N7-C8-C9 47°; N7 on C8 equatorial; C9 on C8 axial | 0.000
2: O1-C2-C3-N4 -17°; C2-C3-N4-C5 -63°; C3-N4-C5-O6 -14°; N4-C5-N7-C8 174°; C5-N7-C8-C9 -176°; N7 on C8 equatorial; C9 on C8 axial | 0.058
3: O1-C2-C3-N4 159°; C2-C3-N4-C5 -53°; C3-N4-C5-O6 -8°; N4-C5-N7-C8 173°; C5-N7-C8-C9 57° | 0.146
4: O1-C2-C3-N4 159°; C2-C3-N4-C5 -55°; C3-N4-C5-O6 -9°; N4-C5-N7-C8 -175°; C5-N7-C8-C9 176°; N7 on C8 equatorial; C9 on C8 axial | 0.151
5: O1-C2-C3-N4 -15°; C2-C3-N4-C5 -61°; C3-N4-C5-O6 -20°; N4-C5-N7-C8 -172°; C5-N7-C8-C9 49° | 0.387

## O=C[C@]1(NC(=O)c2ncccn2)CCCCNCN1

1: O1-C2-C3-N4 55°; C2-C3-N4-C5 56°; C3-N4-C5-O6 2°; N4-C5-C7-N8 4°; hydrogen bond N19-H···O6 2.28 Å | 0.000
2: O1-C2-C3-N4 -153°; C2-C3-N4-C5 59°; C3-N4-C5-O6 -5°; N4-C5-C7-N8 178° | 0.053
3: O1-C2-C3-N4 55°; C2-C3-N4-C5 56°; C3-N4-C5-O6 2°; N4-C5-C7-N8 6°; hydrogen bond N19-H···O6 2.30 Å | 0.095
4: O1-C2-C3-N4 -73°; C2-C3-N4-C5 -44°; C3-N4-C5-O6 -1°; N4-C5-C7-N8 178° | 0.133
5: O1-C2-C3-N4 16°; C2-C3-N4-C5 174°; C3-N4-C5-O6 -4°; N4-C5-C7-N8 -2°; hydrogen bond N19-H···O6 2.25 Å | 0.211

## O=C[C@]1(N[C@H]2CC[C@H]2B(O)O)CCCN1

1: O1-C2-C3-N4 112°; C2-C3-N4-C5 -69°; C3-N4-C5-C6 163°; C7-C8-B9-O10 107°; C8-B9-O10-H24 2°; hydrogen bond O10-H···N4 1.87 Å | 0.000
2: O1-C2-C3-N4 179°; C2-C3-N4-C5 -63°; C3-N4-C5-C6 152°; C7-C8-B9-O10 112°; C8-B9-O10-H24 0°; hydrogen bond O10-H···N4 1.86 Å | 0.128
3: O1-C2-C3-N4 -143°; C2-C3-N4-C5 70°; C3-N4-C5-C6 82°; C7-C8-B9-O10 -112°; C8-B9-O10-H24 -3° | 0.225
4: O1-C2-C3-N4 -145°; C2-C3-N4-C5 -69°; C3-N4-C5-C6 149°; C7-C8-B9-O10 12°; C8-B9-O10-H24 -2° | 0.365
5: O1-C2-C3-N4 5°; C2-C3-N4-C5 73°; C3-N4-C5-C6 86°; C7-C8-B9-O10 -148°; C8-B9-O10-H24 -179° | 0.384

## O=C[C@]1(N[C@@H]2CC[C@H]2B(O)O)CCCN1

1: O1-C2-C3-N4 109°; C2-C3-N4-C5 -66°; C3-N4-C5-C6 -88°; C7-C8-B9-O10 161°; C8-B9-O10-H24 -179° | 0.000
2: O1-C2-C3-N4 121°; C2-C3-N4-C5 -68°; C3-N4-C5-C6 -178°; C7-C8-B9-O10 -106°; C8-B9-O10-H24 -178° | 0.056
3: O1-C2-C3-N4 -147°; C2-C3-N4-C5 66°; C3-N4-C5-C6 178°; C7-C8-B9-O10 -110°; C8-B9-O10-H24 -5° | 0.057
4: O1-C2-C3-N4 93°; C2-C3-N4-C5 -68°; C3-N4-C5-C6 -121°; C7-C8-B9-O10 -70°; C8-B9-O10-H24 -1°; hydrogen bond O11-H···O1 2.05 Å | 0.071
5: O1-C2-C3-N4 -119°; C2-C3-N4-C5 -178°; C3-N4-C5-C6 -160°; C7-C8-B9-O10 45°; C8-B9-O10-H24 180° | 0.104

## O=C[C@]1(N[C@@H]2CC[C@@H]2B(O)O)CCCN1

1: O1-C2-C3-N4 -129°; C2-C3-N4-C5 -180°; C3-N4-C5-C6 -159°; C7-C8-B9-O10 72°; C8-B9-O10-H24 -179°; hydrogen bond O11-H···N4 1.84 Å; hydrogen bond N15-H···O1 2.18 Å | 0.000
2: O1-C2-C3-N4 -137°; C2-C3-N4-C5 72°; C3-N4-C5-C6 -79°; C7-C8-B9-O10 -7°; C8-B9-O10-H24 -177°; hydrogen bond N15-H···O1 2.17 Å | 0.273
3: O1-C2-C3-N4 96°; C2-C3-N4-C5 -73°; C3-N4-C5-C6 -162°; C7-C8-B9-O10 -18°; C8-B9-O10-H24 0°; hydrogen bond O11-H···O1 2.29 Å | 0.378
4: O1-C2-C3-N4 133°; C2-C3-N4-C5 -70°; C3-N4-C5-C6 -93°; C7-C8-B9-O10 -142°; C8-B9-O10-H24 6°; hydrogen bond O10-H···N4 2.04 Å | 0.379

## O=C[C@]1(NS(=O)(=O)C2CCCCCC2)COCC[C@H]2CCCC[C@@H]21

1: O1-C2-C3-N4 5°; C2-C3-N4-S5 178°; C3-N4-S5-O6 148°; N4-S5-C8-C9 175°; C18 on C19 equatorial; C3 on C24 equatorial | 0.000
2: O1-C2-C3-N4 -21°; C2-C3-N4-S5 -55°; C3-N4-S5-O6 -137°; N4-S5-C8-C9 54°; C18 on C19 equatorial; C3 on C24 equatorial | 0.181
3: O1-C2-C3-N4 157°; C2-C3-N4-S5 -60°; C3-N4-S5-O6 24°; N4-S5-C8-C9 -59° | 0.214
4: O1-C2-C3-N4 -122°; C2-C3-N4-S5 -164°; C3-N4-S5-O6 -8°; N4-S5-C8-C9 55°; C18 on C19 equatorial; C3 on C24 equatorial | 0.226
5: O1-C2-C3-N4 -45°; C2-C3-N4-S5 -48°; C3-N4-S5-O6 -6°; N4-S5-C8-C9 62° | 0.289